Calculated deprotonation enthalpies (isolated molecules, 298.15 K, ±1.8 kJ/mol)

O=C(O)CSC[SiH3]:

ion formed,atom,deprotonation enthalpy (kJ/mol)
O=C([O-])CSC[SiH3],O,1405
O=C(O)[CH-]SC[SiH3],C,1470

O=CCSCBr:

ion formed,atom,deprotonation enthalpy (kJ/mol)
O=C[CH-]SCBr,C,1442

O=CCSCC1CC1:

ion formed,atom,deprotonation enthalpy (kJ/mol)
O=C[CH-]SCC1CC1,C,1479

O=CCSCC=O:

ion formed,atom,deprotonation enthalpy (kJ/mol)
O=C[CH-]SCC=O,C,1439

O=CCSCCCl:

ion formed,atom,deprotonation enthalpy (kJ/mol)
O=C[CH-]SCCCl,C,1441

O=CCSCCl:

ion formed,atom,deprotonation enthalpy (kJ/mol)
O=C[CH-]SCCl,C,1447

O=CCSCO:

ion formed,atom,deprotonation enthalpy (kJ/mol)
O=C[CH-]SCO,C,1426

O=CCSCS:

ion formed,atom,deprotonation enthalpy (kJ/mol)
O=CCSC[S-],S,1415
O=C[CH-]SCS,C,1442